# Bonds broken and formed, computed (gas phase, 298.15 K, bond dissociation enthalpies in kcal/mol, machine-learned potential, ±0.5 kcal/mol)

CSC(O)C(=O)CBr + hydrogen bromide, Br -> O=C(CBr)C(O)Br + methanethiol, CS
Broken: C-S in CSC(O)C(=O)CBr 55.2, Br-H in hydrogen bromide, Br 87.2
Formed: C-Br in O=C(CBr)C(O)Br 52.4, S-H in methanethiol, CS 86.1
ΔH = 142.4 - 138.5 = 3.9 kcal/mol

CC(=O)CCC(O)C#N + hydrogen sulfide, S -> CC(=O)CCC(O)S + hydrogen cyanide, C#N
Broken: C-C in CC(=O)CCC(O)C#N 112.8, S-H in hydrogen sulfide, S 90.9
Formed: C-S in CC(=O)CCC(O)S 70.2, C-H in hydrogen cyanide, C#N 126.3
ΔH = 203.7 - 196.5 = 7.2 kcal/mol

CC(=O)OC(C)C(C)=O + water, O -> methanol, CO + CC(=O)OC(C)C=O
Broken: C-C in CC(=O)OC(C)C(C)=O 85.5, O-H in water, O 118.6
Formed: C-O in methanol, CO 91.8, C-H in CC(=O)OC(C)C=O 89.6
ΔH = 204.1 - 181.4 = 22.7 kcal/mol